Bond dissociation enthalpy by substituent, calculated (isolated molecules, 298.15 K, from a machine-learned potential, ±2 kJ/mol)

substituent: molecule, product, bond dissociation enthalpy (kJ/mol)
- methylsulfonyl: CS(=O)(=O)CC(O)CCN, CS(=O)(=O)C[CH]CCN + [OH], 399.6
- trifluoromethyl: NCCC(O)CC(F)(F)F, NCC[CH]CC(F)(F)F + [OH], 406.8
- methylthio: CSCC(O)CCN, CSC[CH]CCN + [OH], 408.9
- dimethylamino: CN(C)CC(O)CCN, CN(C)C[CH]CCN + [OH], 409.0
- nitro: NCCC(O)C[N+](=O)[O-], NCC[CH]C[N+](=O)[O-] + [OH], 410.1
- methoxy: COCC(O)CCN, COC[CH]CCN + [OH], 410.3
- H: CC(O)CCN, C[CH]CCN + [OH], 412.2
- cyano: N#CCC(O)CCN, N#CC[CH]CCN + [OH], 412.3
- acetamido: CC(=O)NCC(O)CCN, CC(=O)NC[CH]CCN + [OH], 413.3
- ethynyl: C#CCC(O)CCN, C#CC[CH]CCN + [OH], 414.2
- phenyl: NCCC(O)Cc1ccccc1, NCC[CH]Cc1ccccc1 + [OH], 414.9
- methoxycarbonyl: COC(=O)CC(O)CCN, COC(=O)C[CH]CCN + [OH], 415.8